Geometry, computed (gas phase, Å, at the energy minimum)

**C=CC[C@H]1C[N@@]1Br, C5H8BrN**

Rotational constants (GHz): 2.932, 1.074, 0.844

15
C=CC[C@H]1C[N@@]1Br
C -2.1486 -1.5743 0.1661
C -0.8730 -1.2617 -0.0549
C -0.1597 -0.1347 0.6285
C 0.2955 0.9157 -0.3497
C 1.4793 1.7598 -0.0869
N 1.5108 0.7792 -1.1924
Br 2.6121 -0.7242 -0.8174
H -2.7454 -1.0214 0.8802
H -2.6274 -2.3902 -0.3553
H -0.2959 -1.8293 -0.7760
H 0.7030 -0.5092 1.1815
H -0.8294 0.3410 1.3479
H -0.5036 1.3396 -0.9468
H 1.5214 2.7874 -0.4182
H 2.0609 1.5224 0.7933

**C=CC[C@H]1CN1C(=C)C, C8H13N**

Rotational constants (GHz): 2.960, 0.999, 0.787

22
C=CC[C@H]1CN1C(=C)C
C 0.9646 1.5838 2.8914
C 0.0999 1.1427 1.9790
C -0.3581 -0.2775 1.8588
C -0.0008 -0.8582 0.5163
C -0.8557 -1.8627 -0.1686
N -0.8500 -0.4770 -0.6095
C -0.2201 -0.1475 -1.8293
C -0.2676 -0.9311 -2.9109
C 0.4220 1.2040 -1.8136
H 1.3847 0.9183 3.6343
H 1.2680 2.6200 2.9245
H -0.3062 1.8332 1.2477
H -1.4438 -0.3277 1.9665
H 0.0869 -0.8826 2.6513
H 1.0610 -0.9232 0.2980
H -1.7707 -2.1917 0.3038
H -0.3616 -2.5880 -0.8017
H 0.1659 -0.5982 -3.8411
H -0.7631 -1.8903 -2.8959
H -0.3212 1.9669 -1.5810
H 0.8723 1.4303 -2.7763
H 1.1935 1.2564 -1.0437

**C=CC[C@H]1C[N@@]1C1CC1, C8H13N**

Rotational constants (GHz): 2.326, 1.353, 0.979

22
C=CC[C@H]1C[N@@]1C1CC1
C -0.2880 1.6298 -1.8898
C 0.8952 1.0193 -1.9250
C 1.1716 -0.3644 -1.4121
C -0.0532 -1.1188 -0.9730
C 0.0317 -2.1691 0.0715
N -0.6881 -0.9252 0.3360
C -0.0716 -0.0344 1.2778
C -0.8204 1.2168 1.6075
C -0.7575 0.0882 2.6048
H -0.4081 2.6286 -2.2835
H -1.1592 1.1527 -1.4624
H 1.7436 1.5403 -2.3549
H 1.9047 -0.3118 -0.6042
H 1.6579 -0.9426 -2.2035
H -0.7846 -1.2618 -1.7598
H -0.5746 -3.0616 0.0090
H 0.9918 -2.2914 0.5608
H 1.0122 0.0214 1.2881
H -0.2518 2.1123 1.8047
H -1.7561 1.3612 1.0904
H -1.6502 -0.5037 2.7335
H -0.1450 0.2143 3.4842